**Bond lengths and angles (calculated, gas phase, atoms numbered as in the SMILES, hydrogens last)**

CC(C)(C[N+](=O)[O-])c1ncnc2c1C[C@H](/C=N\O)CC2

| bond | length (Å) |
| --- | --- |
| C1-C2 | 1.533 |
| C2-C3 | 1.536 |
| C2-C4 | 1.544 |
| C4-N5 | 1.493 |
| N5=O6 | 1.224 |
| N5-O7 | 1.223 |
| C2-C8 | 1.535 |
| C8:N9 | 1.336 |
| N9:C10 | 1.330 |
| C10:N11 | 1.322 |
| N11:C12 | 1.340 |
| C12:C13 | 1.400 |
| C13-C14 | 1.512 |
| C14-C15 | 1.531 |
| C15-C16 | 1.498 |
| C16=N17 | 1.276 |
| N17-O18 | 1.406 |
| C15-C19 | 1.521 |
| C19-C20 | 1.519 |
| C13:C8 | 1.410 |
| C20-C12 | 1.505 |

| angle | value (degrees) |
| --- | --- |
| C1-C2-C3 | 111.3 |
| C1-C2-C4 | 108.7 |
| C1-C2-C8 | 112.2 |
| C3-C2-C4 | 109.5 |
| C3-C2-C8 | 108.7 |
| C4-C2-C8 | 106.2 |
| C2-C4-N5 | 111.2 |
| C4-N5-O6 | 117.6 |
| C4-N5-O7 | 117.6 |
| O6-N5-O7 | 124.7 |
| C2-C8-N9 | 114.6 |
| C2-C8-C13 | 124.8 |
| N9-C8-C13 | 120.6 |
| C8-N9-C10 | 118.0 |

CC(C)(C[Si](C)(C)C)[C@]1(O)Cc2nscc2[C@](CO)(B(O)O)S1

| bond | length (Å) |
| --- | --- |
| C1-C2 | 1.532 |
| C2-C3 | 1.533 |
| C2-C4 | 1.537 |
| C4-Si5 | 1.886 |
| Si5-C6 | 1.869 |
| Si5-C7 | 1.872 |
| Si5-C8 | 1.872 |
| C2-C9 | 1.569 |
| C9-O10 | 1.418 |
| C9-C11 | 1.539 |
| C11-C12 | 1.491 |
| C12:N13 | 1.318 |
| N13:S14 | 1.647 |
| S14:C15 | 1.699 |
| C15:C16 | 1.373 |
| C16-C17 | 1.505 |
| C17-C18 | 1.538 |
| C18-O19 | 1.427 |
| C17-B20 | 1.615 |
| B20-O21 | 1.356 |
| B20-O22 | 1.351 |
| C17-S23 | 1.824 |
| S23-C9 | 1.857 |
| C16:C12 | 1.423 |

| angle | value (degrees) |
| --- | --- |
| C1-C2-C3 | 107.4 |
| C1-C2-C4 | 111.4 |
| C1-C2-C9 | 109.9 |
| C3-C2-C4 | 109.7 |
| C3-C2-C9 | 108.9 |
| C4-C2-C9 | 109.5 |
| C2-C4-Si5 | 122.7 |
| C4-Si5-C6 | 104.8 |
| C4-Si5-C7 | 111.3 |
| C4-Si5-C8 | 114.2 |
| C6-Si5-C7 | 108.4 |
| C6-Si5-C8 | 108.7 |
| C7-Si5-C8 | 109.1 |
| C2-C9-O10 | 111.1 |

CC(C)(C[Si](C)(C)C)[C@H]1CCNC1

| bond | length (Å) |
| --- | --- |
| C1-C2 | 1.531 |
| C2-C3 | 1.530 |
| C2-C4 | 1.541 |
| C4-Si5 | 1.883 |
| Si5-C6 | 1.873 |
| Si5-C7 | 1.873 |
| Si5-C8 | 1.872 |
| C2-C9 | 1.545 |
| C9-C10 | 1.544 |
| C10-C11 | 1.522 |
| C11-N12 | 1.459 |
| N12-C13 | 1.463 |
| C13-C9 | 1.547 |

| angle | value (degrees) |
| --- | --- |
| C1-C2-C3 | 108.1 |
| C1-C2-C4 | 111.4 |
| C1-C2-C9 | 108.1 |
| C3-C2-C4 | 109.8 |
| C3-C2-C9 | 108.3 |
| C4-C2-C9 | 111.1 |
| C2-C4-Si5 | 122.1 |
| C4-Si5-C6 | 114.2 |
| C4-Si5-C7 | 111.6 |
| C4-Si5-C8 | 105.8 |
| C6-Si5-C7 | 109.2 |
| C6-Si5-C8 | 107.9 |
| C7-Si5-C8 | 108.0 |
| C2-C9-C10 | 115.0 |